Distorted molecules: computed positions (Å) and forces (eV/Å, ±0.009); atoms in the order of the SMILES, hydrogens last

**CN(CCC#N)[N+](=O)[O-]**

Energy above the relaxed shape: 1.418 eV

atom x y z Fx Fy Fz
C1 -0.629 -1.163 -1.060 -3.020 -1.995 1.514
N2 0.017 0.074 -0.957 -0.250 0.558 1.194
C3 -0.361 1.076 0.117 0.908 0.853 -3.148
C4 0.181 0.738 1.481 2.057 4.429 0.004
C5 -0.316 -0.413 2.070 -4.218 -8.176 3.468
N6 -0.847 -1.443 2.509 3.181 5.993 -2.511
N7 1.318 -0.054 -1.300 1.060 8.497 3.351
O8 1.712 -0.935 -1.910 1.412 -4.465 -2.596
O9 2.028 1.009 -0.966 -1.247 -2.534 -0.597
H10 -0.289 -2.028 -0.447 0.499 0.843 -0.194
H11 -1.686 -1.053 -0.724 0.685 0.241 -0.282
H12 -0.683 -1.489 -2.057 0.109 -0.356 -1.312
H13 -0.012 2.098 -0.343 -0.308 -1.953 1.483
H14 -1.451 1.129 0.080 0.108 -0.375 0.192
H15 -0.083 1.658 2.089 0.031 -1.092 -0.207
H16 1.306 0.805 1.511 -1.009 -0.466 -0.355

**COC/C=C/[C@@H](O)c1ccncc1**

Energy above the relaxed shape: 1.996 eV

atom x y z Fx Fy Fz
C1 0.942 -2.912 -3.078 -0.664 -4.080 2.947
O2 0.769 -2.136 -1.936 0.197 -0.081 1.082
C3 -0.293 -2.595 -1.111 -0.909 0.239 -1.012
C4 -0.529 -1.674 0.078 0.759 -3.161 -2.860
C5 0.293 -0.733 0.366 2.594 4.438 1.700
C6 0.100 0.140 1.633 0.774 0.922 -2.034
O7 1.206 0.033 2.498 -1.018 3.904 -0.083
C8 -0.169 1.633 1.251 -0.114 -2.844 0.963
C9 0.750 2.606 1.482 2.316 -4.918 1.309
C10 0.400 3.788 1.046 1.452 7.375 0.099
N11 -0.727 4.247 0.535 -1.649 -2.687 -0.843
C12 -1.638 3.187 0.339 -1.668 6.716 -1.793
C13 -1.421 1.979 0.729 -0.433 -6.094 0.486
H14 1.174 -4.072 -2.802 -0.731 2.309 -0.371
H15 0.086 -2.917 -3.683 -1.228 0.119 -1.079
H16 1.790 -2.642 -3.554 2.435 1.390 -1.625
H17 -0.224 -3.685 -0.837 0.402 0.953 0.004
H18 -1.190 -2.532 -1.754 -0.114 -0.190 0.280
H19 -1.321 -2.005 0.660 -1.402 -0.106 1.283
H20 1.183 -0.353 -0.223 -1.260 -1.110 0.380
H21 -0.778 -0.154 2.106 -1.630 -0.847 1.081
H22 1.507 -0.816 2.528 1.033 -3.455 -0.033
H23 1.743 2.272 1.940 -1.496 1.049 -0.750
H24 1.122 4.637 1.240 -0.603 -0.920 -0.350
H25 -2.621 3.469 -0.162 1.449 -0.239 0.803
H26 -2.225 1.169 0.541 1.507 1.321 0.414

**C=CCC(=O)/C=C\[SiH3]**

Energy above the relaxed shape: 8.617 eV

atom x y z Fx Fy Fz
C1 -3.537 -0.271 0.335 0.180 1.158 0.731
C2 -2.405 -0.317 -0.377 -7.574 -11.102 -1.324
C3 -1.340 0.394 -0.393 4.387 12.728 -1.220
C4 0.003 -0.036 -0.222 1.619 9.000 2.320
O5 0.363 -1.078 -0.040 2.383 -9.766 0.450
C6 1.231 1.086 0.145 -1.000 -0.543 -2.724
C7 2.487 0.445 0.327 -6.378 25.332 -0.130
Si8 2.896 -0.952 0.234 7.194 -20.001 -0.946
H9 -3.640 0.626 0.975 -0.397 -0.552 -0.243
H10 -4.295 -1.069 0.388 0.605 0.648 -0.279
H11 -2.302 -1.443 -0.883 -0.120 2.862 0.785
H12 -1.670 1.427 0.368 1.703 -2.561 -1.723
H13 -1.161 1.109 -1.415 -0.763 -1.679 1.902
H14 0.883 2.198 -0.202 1.626 -2.436 1.499
H15 3.386 1.546 0.283 -2.483 -3.678 0.361
H16 2.367 -1.726 1.407 0.197 -0.113 -0.373
H17 2.882 -1.747 -1.088 -0.665 0.593 0.656
H18 4.418 -1.018 0.359 -0.514 0.111 0.259

**CC[C@@H](C)N(C)C**

Energy above the relaxed shape: 0.411 eV

atom x y z Fx Fy Fz
C1 -1.686 1.863 -0.001 -0.164 -3.244 -1.347
C2 -0.209 1.605 0.241 0.824 1.121 -2.336
C3 0.368 0.345 -0.433 -0.695 0.723 -1.312
C4 1.854 0.213 -0.234 0.534 2.857 0.249
N5 -0.375 -0.825 -0.087 -0.733 -0.996 1.704
C6 -0.181 -1.244 1.317 -1.009 0.239 -0.117
C7 -0.161 -1.945 -0.944 -0.551 -1.114 -1.174
H8 -2.242 0.970 0.415 0.351 1.034 -0.490
H9 -2.062 2.730 0.446 -0.366 1.385 0.571
H10 -1.886 1.853 -1.117 0.114 0.204 1.267
H11 0.376 2.471 -0.185 -0.428 -0.747 0.401
H12 0.036 1.585 1.251 0.247 0.009 1.961
H13 0.163 0.458 -1.519 0.242 0.106 0.364
H14 2.113 0.282 0.817 0.056 -0.422 0.275
H15 2.274 -0.631 -0.693 0.505 -1.257 -0.458
H16 2.368 1.117 -0.664 -0.473 -0.815 0.143
H17 -0.900 -2.074 1.537 0.533 0.824 -0.079
H18 0.824 -1.623 1.504 0.189 -0.009 0.081
H19 -0.381 -0.370 1.982 0.111 -0.847 -0.382
H20 -0.350 -1.671 -1.999 0.116 0.048 0.455
H21 0.849 -2.383 -0.909 0.022 0.067 0.137
H22 -0.879 -2.783 -0.731 0.575 0.832 0.085